Reaction enthalpies from bond strengths (calculated, gas phase, 298.15 K, bond dissociation enthalpies in kcal/mol, machine-learned potential, ±0.5 kcal/mol)

OCCCC1CO1 + methane (C) → CCCC1CO1 + methanol (CO)
Broken: C-C in OCCCC1CO1 88.8, C-H in methane (C) 104.7
Formed: C-C in CCCC1CO1 89.8, C-H in methanol (CO) 96.0
ΔH = 193.5 - 185.8 = 7.7 kcal/mol